Conformers, computed (gas phase, atoms numbered as in the SMILES, hydrogens last, ±0.1 kcal/mol)

CN(C)N1CC[C@@H](F)C1:

| conformer | shape | energy above the lowest (kcal/mol) |
| --- | --- | --- |
| 1 | C1-N2-N4-C5 -42° | 0.00 |
| 2 | C1-N2-N4-C5 -179° | 1.51 |
| 3 | C1-N2-N4-C5 46° | 2.10 |
| 4 | C1-N2-N4-C5 -155° | 3.34 |
| 5 | C1-N2-N4-C5 -155° | 4.08 |

CN(C)[C@@H](C#N)CC(F)F:

| conformer | shape | energy above the lowest (kcal/mol) |
| --- | --- | --- |
| 1 | C1-N2-C4-C5 -55°; N2-C4-C7-C8 58°; C4-C7-C8-F9 62° | 0.00 |
| 2 | C1-N2-C4-C5 -58°; N2-C4-C7-C8 171°; C4-C7-C8-F9 -178° | 0.63 |
| 3 | C1-N2-C4-C5 -59°; N2-C4-C7-C8 52°; C4-C7-C8-F9 154° | 1.90 |
| 4 | C1-N2-C4-C5 -60°; N2-C4-C7-C8 153°; C4-C7-C8-F9 -61° | 1.99 |
| 5 | C1-N2-C4-C5 165°; N2-C4-C7-C8 172°; C4-C7-C8-F9 -61° | 2.99 |